Computed heats of reaction (isolated molecules, 298.15 K, machine-learned potential, ±3 kJ/mol)

{"reaction": "COC(CO)(OC)P(C)C + chlorine, ClCl ⇌ COC(OC)(C(O)Cl)P(C)C + hydrogen chloride, Cl", "type": "chlorination of a saturated carbon", "reaction_enthalpy_kj_per_mol": -130, "delta_g_kj_per_mol": -129}
{"reaction": "COC(CO)(OC)c1ccc(F)cc1 + chlorine, ClCl ⇌ COC(CO)(OC)c1ccc(F)c(Cl)c1 + hydrogen chloride, Cl", "type": "chlorination of the aromatic ring", "reaction_enthalpy_kj_per_mol": -111, "delta_g_kj_per_mol": -107}
{"reaction": "COC(COC(C)=O)(OC)C(C)C + chlorine, ClCl ⇌ COC(COC(C)=O)(OC)C(C)CCl + hydrogen chloride, Cl", "type": "chlorination of a saturated carbon", "reaction_enthalpy_kj_per_mol": -117, "delta_g_kj_per_mol": -114}
{"reaction": "COC(COC(C)=O)(OC)C1CCC1 + hydrogen, [H][H] ⇌ CCC(C)C(COC(C)=O)(OC)OC", "type": "opening of the four-membered ring with hydrogen", "reaction_enthalpy_kj_per_mol": -136, "delta_g_kj_per_mol": -102}
{"reaction": "COC(COC(C)=O)OC + methane, C ⇌ ethane, CC + COC(COC=O)OC", "type": "exchange of groups with methane", "reaction_enthalpy_kj_per_mol": 43, "delta_g_kj_per_mol": 41}
{"reaction": "COC(COC(F)(F)F)(OC)N(C)C + chlorine, ClCl ⇌ COC(OC)(C(Cl)OC(F)(F)F)N(C)C + hydrogen chloride, Cl", "type": "chlorination of a saturated carbon", "reaction_enthalpy_kj_per_mol": -103, "delta_g_kj_per_mol": -98}
{"reaction": "COC(COC(F)(F)F)(OC)SC + hydrogen peroxide, OO ⇌ COC(COC(F)(F)F)(OC)S(C)=O + water, O", "type": "oxidation of the sulfur atom with hydrogen peroxide", "reaction_enthalpy_kj_per_mol": -210, "delta_g_kj_per_mol": -203}
{"reaction": "COC(COC(F)(F)F)OC + chlorine, ClCl ⇌ COC(OC)C(Cl)OC(F)(F)F + hydrogen chloride, Cl", "type": "chlorination of a saturated carbon", "reaction_enthalpy_kj_per_mol": -113, "delta_g_kj_per_mol": -110}
{"reaction": "COC(COc1ccccc1)(OC)C(C)C + chlorine, ClCl ⇌ COC(COc1ccccc1Cl)(OC)C(C)C + hydrogen chloride, Cl", "type": "chlorination of the aromatic ring", "reaction_enthalpy_kj_per_mol": -110, "delta_g_kj_per_mol": -106}
{"reaction": "COC(COc1ccccc1)(OC)[N+](=O)[O-] + nitric acid, O[N+](=O)[O-] ⇌ COC(COc1cccc([N+](=O)[O-])c1)(OC)[N+](=O)[O-] + water, O", "type": "nitration of the aromatic ring with nitric acid", "reaction_enthalpy_kj_per_mol": -126, "delta_g_kj_per_mol": -119}
{"reaction": "COC(COc1ccccc1)OC + chlorine, ClCl ⇌ COC(COc1ccccc1Cl)OC + hydrogen chloride, Cl", "type": "chlorination of the aromatic ring", "reaction_enthalpy_kj_per_mol": -117, "delta_g_kj_per_mol": -115}
{"reaction": "COC(CS(C)(=O)=O)(OC)SC + methane, C ⇌ COC(C)(OC)SC + dimethyl sulfone, CS(C)(=O)=O", "type": "exchange of groups with methane", "reaction_enthalpy_kj_per_mol": 0, "delta_g_kj_per_mol": -9}